Computed reaction enthalpies from bond strengths (isolated molecules, 298.15 K, bond dissociation enthalpies in kJ/mol, machine-learned potential, ±2 kJ/mol)

CC(C)(C)c1nncs1 + [H][H] → CC(C)c1nncs1 + C: ΔH -43.5 kJ/mol
  broken: C-C in CC(C)(C)c1nncs1 314.8, H-H in [H][H] 435.4
  formed: C-H in CC(C)c1nncs1 355.7, C-H in C 438.0